Enthalpies of isomers, computed (isolated molecules, 298.15 K)

C9H9F3S (±2 kJ/mol):

| isomer | relative enthalpy (kJ/mol) |
| --- | --- |
| FC(F)(F)c1cccc(CCS)c1 | 0.0 |
| CSCc1cccc(C(F)(F)F)c1 | 7.1 |

C11H13F3OS (±3 kJ/mol):

| isomer | relative enthalpy (kJ/mol) |
| --- | --- |
| FC(F)(F)O[C@@H]1CC[C@@H](c2cccs2)CC1 | 0.0 |
| COCCSCc1ccc(C(F)(F)F)cc1 | 72.1 |
| C[S@](=O)CCCc1ccc(C(F)(F)F)cc1 | 72.1 |
| CCc1cc(SC)cc(OC)c1C(F)(F)F | 73.2 |

C10H12N2O2 (±1 kJ/mol):

| isomer | relative enthalpy (kJ/mol) |
| --- | --- |
| CC(=O)N[C@H]1C[N@@]1Oc1ccccc1 | 0.0 |
| CC(=O)N[C@H]1C[N@]1Oc1ccccc1 | 2.6 |